Electron affinities of radicals, computed (isolated molecules, 298.15 K, ±1.9 kJ/mol)

radical	anion	electron affinity (kJ/mol)
[C]#CCC(=S)[Si](C)(C)C	[C-]#CCC(=S)[Si](C)(C)C	335.6
[C]#CCC(C)=S	[C-]#CCC(C)=S	319.8
[C]#CCCC(=S)CC	[C-]#CCCC(=S)CC	315.5